Relaxed molecules, computed positions (bohr). Atoms in the order of the SMILES, hydrogens last

CO[C@@](O)(CF)SC:

Positions:
C1 -4.133 1.893 -0.761
O2 -1.535 2.594 -0.809
C3 0.170 0.636 -0.385
O4 -0.297 -1.486 -1.872
C5 2.771 1.709 -0.931
F6 3.074 1.898 -3.538
S7 0.007 -0.268 2.946
C8 1.487 -3.334 2.852
H9 -4.634 1.045 1.046
H10 -5.179 3.634 -1.034
H11 -4.563 0.570 -2.275
H12 0.316 -1.087 -3.543
H13 2.943 3.581 -0.112
H14 4.230 0.449 -0.222
H15 0.346 -4.652 1.776
H16 3.379 -3.230 2.055
H17 1.622 -3.955 4.807

COc1ccc(CC(=O)OC(=O)CC(N)=O)cc1:

Positions:
C1 -6.863 -1.929 1.379
O2 -5.636 -2.458 -0.949
C3 -3.622 -1.005 -1.542
C4 -2.909 1.158 -0.230
C5 -0.730 2.455 -0.954
C6 0.750 1.639 -2.960
C7 3.248 2.863 -3.553
C8 5.479 1.124 -3.080
O9 7.358 1.029 -4.302
O10 5.112 -0.669 -1.159
C11 4.114 0.123 1.067
O12 4.506 2.208 1.885
C13 2.617 -1.962 2.287
C14 0.771 -1.264 4.380
N15 1.340 0.785 5.788
O16 -1.054 -2.607 4.776
C17 -0.041 -0.494 -4.309
C18 -2.195 -1.800 -3.622
H19 -8.287 -3.385 1.602
H20 -5.520 -2.015 2.941
H21 -7.780 -0.082 1.327
H22 -3.981 1.817 1.374
H23 -0.151 4.096 0.120
H24 3.525 4.546 -2.401
H25 3.401 3.423 -5.527
H26 3.961 -3.325 3.062
H27 1.551 -2.944 0.827
H28 0.098 1.287 7.130
H29 2.651 2.016 5.169
H30 1.078 -1.168 -5.885
H31 -2.792 -3.469 -4.632